## Conformers (calculated, gas phase, atoms numbered as in the SMILES, hydrogens last, ±0.4 kJ/mol)

### O=C(CCCO)[C@H](O)c1ccc(C(F)(F)F)cc1

conformer: shape | energy above the lowest (kJ/mol)
- 1: O1-C2-C3-C4 -40°; C2-C3-C4-C5 -75°; C3-C4-C5-O6 51°; C4-C5-O6-H25 62°; O1-C2-C7-O8 0°; hydrogen bond O8-H···O1 1.96 Å | 0.00
- 2: O1-C2-C3-C4 -22°; C2-C3-C4-C5 -66°; C3-C4-C5-O6 -57°; C4-C5-O6-H25 -178°; O1-C2-C7-O8 -2°; hydrogen bond O8-H···O1 1.96 Å | 2.35
- 3: O1-C2-C3-C4 -83°; C2-C3-C4-C5 53°; C3-C4-C5-O6 50°; C4-C5-O6-H25 -80°; O1-C2-C7-O8 4°; hydrogen bond O6-H···O1 2.22 Å; hydrogen bond O8-H···O1 1.97 Å | 5.12
- 4: O1-C2-C3-C4 14°; C2-C3-C4-C5 -177°; C3-C4-C5-O6 -59°; C4-C5-O6-H25 -175°; O1-C2-C7-O8 8°; hydrogen bond O8-H···O1 1.96 Å | 6.16

### Oc1cnc(CCc2[nH]cc3c2CCC3)nn1

- 1: H18-O1-C2-C3 180°; N4-C5-C6-C7 -168°; C5-C6-C7-C8 69°; C6-C7-C8-N9 -85°; hydrogen bond N9-H···N16 2.29 Å | 0.00
- 2: H18-O1-C2-C3 180°; N4-C5-C6-C7 164°; C5-C6-C7-C8 -66°; C6-C7-C8-N9 90° | 0.31
- 3: H18-O1-C2-C3 180°; N4-C5-C6-C7 54°; C5-C6-C7-C8 55°; C6-C7-C8-N9 -134° | 3.81
- 4: H18-O1-C2-C3 -179°; N4-C5-C6-C7 90°; C5-C6-C7-C8 87°; C6-C7-C8-N9 -34°; hydrogen bond N9-H···N16 2.07 Å | 3.95
- 5: H18-O1-C2-C3 -180°; N4-C5-C6-C7 44°; C5-C6-C7-C8 59°; C6-C7-C8-N9 -89° | 5.13

### N#CCOCC(=O)O

- 1: C2-C3-O4-C5 -63°; C3-O4-C5-C6 -72°; O4-C5-C6-O7 8°; C5-C6-O8-H13 -179° | 0.00
- 2: C2-C3-O4-C5 64°; C3-O4-C5-C6 79°; O4-C5-C6-O7 170°; C5-C6-O8-H13 180° | 7.40
- 3: C2-C3-O4-C5 -171°; C3-O4-C5-C6 -71°; O4-C5-C6-O7 5°; C5-C6-O8-H13 -180° | 8.18
- 4: C2-C3-O4-C5 65°; C3-O4-C5-C6 177°; O4-C5-C6-O7 2°; C5-C6-O8-H13 -179° | 10.38
- 5: C2-C3-O4-C5 -66°; C3-O4-C5-C6 179°; O4-C5-C6-O7 174°; C5-C6-O8-H13 1°; hydrogen bond O8-H···O4 1.96 Å | 11.29

### C#CC[C@H]1C(=O)OC[C@H]1c1ccc(C#N)cc1

- 1: C2-C3-C4-C5 173°; C8-C9-C10-C11 35° | 0.00
- 2: C2-C3-C4-C5 -49°; C8-C9-C10-C11 -139° | 10.91
- 3: C2-C3-C4-C5 -55°; C8-C9-C10-C11 -152° | 13.28
- 4: C2-C3-C4-C5 76°; C8-C9-C10-C11 -142° | 13.45
- 5: C2-C3-C4-C5 168°; C8-C9-C10-C11 -145° | 14.06